# Geometry, computed (isolated molecules, Å, at the energy minimum)

## CCC/C(=N\Cc1ccc(N)cc1)OC, C12H18N2O

Rotational constants (GHz): 0.924, 0.377, 0.327

33
CCC/C(=N\Cc1ccc(N)cc1)OC C12H18N2O
H -0.664 -3.137 0.031
H 4.929 0.447 0.740
C -2.149 -0.327 -0.375
N -1.707 -1.490 -0.627
C -1.819 0.602 0.756
C 3.136 -0.173 0.022
C 0.623 -1.438 0.208
C -0.861 1.712 0.317
C 1.300 -1.016 1.347
C 2.540 -0.391 1.263
H 0.042 1.263 -0.099
H -3.837 -1.444 -2.079
H -2.500 -0.712 -2.971
H 2.911 -0.431 -2.098
H 0.715 -1.532 -1.932
H -1.375 0.042 1.577
O -3.028 0.260 -1.217
H -1.382 3.088 1.908
H -1.333 2.289 -0.479
C -0.494 2.620 1.481
C -3.381 -0.500 -2.368
H -2.748 1.046 1.115
C -0.739 -2.082 0.294
H 0.185 3.410 1.166
H 0.852 -1.168 2.321
C 2.463 -0.598 -1.127
H 3.043 -0.062 2.164
H -4.084 0.116 -2.918
H -1.089 -2.040 1.330
H -0.001 2.052 2.271
H 4.873 0.301 -0.911
N 4.349 0.517 -0.079
C 1.229 -1.222 -1.031

## CCC/C(=N\Cc1ccncc1)OC, C11H16N2O

Rotational constants (GHz): 1.133, 0.452, 0.411

30
CCC/C(=N\Cc1ccncc1)OC C11H16N2O
H -0.262 -0.372 -3.172
H 0.455 -1.800 -0.579
C -0.263 -1.477 -1.331
H -3.966 -0.168 -0.421
H 1.975 -1.666 1.933
O -2.257 -0.282 -1.593
H 1.359 3.162 1.926
C -0.675 -1.028 1.554
H 1.776 0.415 -1.020
C 0.502 -0.105 1.747
C 2.843 0.290 2.099
H 0.286 1.282 -1.368
H -0.630 1.719 1.599
C 0.447 -0.625 -2.385
C 1.055 0.644 -1.805
H 1.228 -1.235 -2.841
H -3.952 0.725 -1.971
N 2.702 1.616 2.097
H -1.215 -1.106 2.499
C 1.461 2.084 1.927
C 1.788 -0.600 1.931
C -1.395 -0.744 -0.665
N -1.617 -0.524 0.566
C 0.345 1.279 1.750
H -0.308 -2.030 1.319
H -3.044 1.333 -0.557
H 1.566 1.218 -2.577
H -0.679 -2.371 -1.801
C -3.375 0.448 -1.095
H 3.851 -0.081 2.235

## CCC/N=C(\C)OC, C6H13NO

Rotational constants (GHz): 3.144, 1.169, 0.921

21
CCC/N=C(\C)OC C6H13NO
C -2.010 1.534 -0.088
H 0.978 0.387 -2.525
H 0.549 -1.703 2.606
C 0.963 -2.461 0.631
H 1.768 -0.792 1.726
H 1.732 -3.164 0.950
H -2.448 2.285 -0.737
N 0.159 0.327 -0.058
H 0.026 -3.011 0.534
O -0.348 1.775 -1.740
H -1.200 -0.828 1.071
H 1.719 1.691 -1.592
H -1.936 1.929 0.924
C 0.816 -1.316 1.621
C 0.924 1.449 -2.294
C -0.239 -0.312 1.188
H -2.664 0.664 -0.053
C -0.655 1.140 -0.588
H 1.233 -2.080 -0.352
H 1.008 2.045 -3.196
H -0.373 0.441 1.971

## CCC/N=C(\CC)OC, C7H15NO

Rotational constants (GHz): 1.906, 1.090, 0.833

24
CCC/N=C(\CC)OC C7H15NO
C -0.057 -1.654 2.213
H -1.669 3.606 0.018
H -1.095 -1.783 -1.087
N -0.830 0.032 -0.150
C -1.606 2.523 0.019
H 0.544 -1.571 -0.482
H 2.059 1.608 -0.226
C 1.532 0.742 -0.622
H -0.185 -0.587 2.390
H 2.809 0.545 -2.363
H 1.231 -0.227 -2.540
H 1.004 -1.840 2.036
C -0.511 -1.378 -0.258
H -1.950 -1.928 1.222
O -0.233 2.223 -0.211
H -1.933 2.119 0.975
H 1.369 1.529 -2.630
C 1.750 0.639 -2.131
H 1.924 -0.141 -0.122
C -0.892 -2.105 1.025
H -2.228 2.098 -0.766
H -0.766 -3.178 0.865
C 0.073 0.908 -0.297
H -0.340 -2.183 3.122